## Calculated conformers (gas phase, atoms numbered as in the SMILES, hydrogens last, from a machine-learned potential, ±0.1 kcal/mol)

### CN(/C=C/Br)CCl

conformer,shape,energy above the lowest (kcal/mol)
1,C1-N2-C3-C4 7°; C1-N2-C6-Cl7 68°,0.00
2,C1-N2-C3-C4 -143°; C1-N2-C6-Cl7 71°,0.68

### CN(/C=C/Br)CF

conformer,shape,energy above the lowest (kcal/mol)
1,C1-N2-C3-C4 7°; C1-N2-C6-F7 70°,0.00
2,C1-N2-C3-C4 -139°; C1-N2-C6-F7 74°,1.35
3,C1-N2-C3-C4 141°; C1-N2-C6-F7 61°,5.19